Calculated enthalpies of isomers (isolated molecules, 298.15 K, ±0.2 kcal/mol)

C10H18N2O3S

isomer	ΔH relative to the lowest isomer listed (kcal/mol)
CC[C@]1(/C=N/OCO)CSC[C@H](/C=N\O)C1	0.0
CC[C@]1(/C=N/OCO)CSC[C@H](/C=N/O)C1	2.3
CC[C@]1(/C=N\OCO)CSC[C@H](/C=N\O)C1	3.7

C7H14BClO2

isomer	ΔH relative to the lowest isomer listed (kcal/mol)
OB(O)[C@@H]1CC[C@@H](CCl)CC1	0.0
OB(O)[C@@H]1CC[C@H](CCl)CC1	0.1

C16H21BN2O3

isomer	ΔH relative to the lowest isomer listed (kcal/mol)
OB(O)[C@H]1CC[C@@H](Cc2cnc3ccccc3n2)CCOC1	0.0
OB(O)[C@H]1CC[C@H](Cc2cnc3ccccc3n2)CCOC1	0.8

C5H10ClNO

isomer	ΔH relative to the lowest isomer listed (kcal/mol)
CN(C)[C@H]1O[C@H]1CCl	0.0
CN(C)[C@H]1O[C@@H]1CCl	0.2